**Computed electron affinities of radicals (gas phase, 298.15 K, from a machine-learned potential, ±2 kJ/mol)**

radical: anion, electron affinity (kJ/mol)
- [NH]c1cccc(Cc2ccccc2)n1: [NH-]c1cccc(Cc2ccccc2)n1, 203.8
- [CH2]C(=O)ON1CCC(OC)CC1=O: [CH2-]C(=O)ON1CCC(OC)CC1=O, 215.0
- COC1[CH]C(=O)N(OC(C)=O)CC1: COC1[CH-]C(=O)N(OC(C)=O)CC1, 218.4